Electron affinities of radicals, calculated (isolated molecules, 298.15 K, ±2 kJ/mol)

radical: anion; electron affinity (kJ/mol)
OCCC1[N]CCCC(OC(O)c2cccc3cccnc23)N1: OCCC1[N-]CCCC(OC(O)c2cccc3cccnc23)N1; 157
O=CC(O)C=CC(=O)[CH]O: O=CC(O)C=CC(=O)[CH-]O; 231
O=C[C](O)C=CC(=O)CO: O=C[C-](O)C=CC(=O)CO; 262
[O]CCC1NCCCC(OC(O)c2cccc3cccnc23)N1: [O-]CCC1NCCCC(OC(O)c2cccc3cccnc23)N1; 264
[O]CC(=O)C=CC(O)C=O: O=CC(O)C=CC(=O)C[O-]; 267
[O]C(OC1CCCNC(CCO)N1)c1cccc2cccnc12: [O-]C(OC1CCCNC(CCO)N1)c1cccc2cccnc12; 285
CC(O)([S])C#N: CC(O)([S-])C#N; 307
[O]C(C=O)C=CC(=O)CO: O=CC([O-])C=CC(=O)CO; 309
CC([O])(S)C#N: CC([O-])(S)C#N; 331